Conformers, calculated (isolated molecules, atoms numbered as in the SMILES, hydrogens last, from a machine-learned potential, ±0.004 eV)

O[C@@H]1CCC[C@@H]1CCCc1cnncn1

conformer,shape,energy above the lowest (eV)
1,H16-O1-C2-C3 180°; C5-C6-C7-C8 -177°; C6-C7-C8-C9 164°; C7-C8-C9-C10 -71°; C8-C9-C10-C11 174°; hydrogen bond O1-H···N15 2.06 Å,0.000
2,H16-O1-C2-C3 -58°; C5-C6-C7-C8 -175°; C6-C7-C8-C9 -57°; C7-C8-C9-C10 -58°; C8-C9-C10-C11 -72°,0.111
3,H16-O1-C2-C3 -61°; C5-C6-C7-C8 -174°; C6-C7-C8-C9 -61°; C7-C8-C9-C10 -179°; C8-C9-C10-C11 93°,0.120
4,H16-O1-C2-C3 180°; C5-C6-C7-C8 62°; C6-C7-C8-C9 179°; C7-C8-C9-C10 63°; C8-C9-C10-C11 -118°,0.129
5,H16-O1-C2-C3 179°; C5-C6-C7-C8 65°; C6-C7-C8-C9 -180°; C7-C8-C9-C10 -179°; C8-C9-C10-C11 -93°,0.132

O[C@@H]1CCC[C@H]1CCCc1cnncn1

conformer,shape,energy above the lowest (eV)
1,H16-O1-C2-C3 168°; C5-C6-C7-C8 -177°; C6-C7-C8-C9 83°; C7-C8-C9-C10 -71°; C8-C9-C10-C11 140°; hydrogen bond O1-H···N15 2.07 Å,0.000
2,H16-O1-C2-C3 -173°; C5-C6-C7-C8 62°; C6-C7-C8-C9 80°; C7-C8-C9-C10 57°; C8-C9-C10-C11 83°; hydrogen bond O1-H···N15 2.01 Å,0.008
3,H16-O1-C2-C3 -57°; C5-C6-C7-C8 176°; C6-C7-C8-C9 60°; C7-C8-C9-C10 -177°; C8-C9-C10-C11 83°,0.009
4,H16-O1-C2-C3 -63°; C5-C6-C7-C8 -173°; C6-C7-C8-C9 -176°; C7-C8-C9-C10 63°; C8-C9-C10-C11 72°,0.029
5,H16-O1-C2-C3 49°; C5-C6-C7-C8 177°; C6-C7-C8-C9 63°; C7-C8-C9-C10 -175°; C8-C9-C10-C11 78°,0.034

C[C@@H](Oc1nc2c(o1)C[C@H](C(=O)O)CC2)c1cnsn1

conformer,shape,energy above the lowest (eV)
1,C1-C2-O3-C4 -162°; C2-O3-C4-N5 5°; C9-C10-C11-O12 -17°; C10-C11-O13-H28 178°; C1-C2-C16-C17 143°,0.000
2,C1-C2-O3-C4 -164°; C2-O3-C4-N5 3°; C9-C10-C11-O12 -18°; C10-C11-O13-H28 178°; C1-C2-C16-C17 -101°,0.006
3,C1-C2-O3-C4 -162°; C2-O3-C4-N5 3°; C9-C10-C11-O12 5°; C10-C11-O13-H28 -179°; C1-C2-C16-C17 142°,0.011
4,C1-C2-O3-C4 -80°; C2-O3-C4-N5 -2°; C9-C10-C11-O12 -16°; C10-C11-O13-H28 179°; C1-C2-C16-C17 -117°,0.014
5,C1-C2-O3-C4 -162°; C2-O3-C4-N5 3°; C9-C10-C11-O12 122°; C10-C11-O13-H28 -179°; C1-C2-C16-C17 141°,0.043